Tautomers, computed (gas phase, 298.15 K, from a machine-learned potential, ±0.02 eV):

tautomer A	tautomer B	ΔH (A to B) (eV)	ΔG (A to B) (eV)
COC(O)=CC(C(=O)O)C1CC1	COC(=O)CC(C(=O)O)C1CC1	-1.062	-1.075
COC(=O)CC(=C(O)O)C1CC1	COC(=O)CC(C(=O)O)C1CC1	-0.906	-0.943
COC(O)=CC(=C(O)O)C1CC1	COC(=O)CC(C(=O)O)C1CC1	-1.977	-2.010
C=CCC=C(O)OO	C=CCCC(=O)OO	-1.171	-1.136
C=C(O)OCOC(=O)C(N)C=O	CC(=O)OCOC(=O)C(N)C=O	-1.171	-1.202
CC(=O)OCOC(=O)C(=N)CO	CC(=O)OCOC(=O)C(N)C=O	-0.149	-0.164
C=C(O)OCOC(=O)C(N)=CO	CC(=O)OCOC(=O)C(N)C=O	-0.996	-1.037
C=C(O)OCOC(=O)C(=N)CO	CC(=O)OCOC(=O)C(N)C=O	-1.333	-1.359
C#CC1=CC(C#Cc2ncncn2)=CC(=S)C1	C#Cc1cc(S)cc(C#Cc2ncncn2)c1	-1.016	-1.016